# Bond dissociation enthalpies (calculated, gas phase, 298.15 K, ±0.5 kcal/mol)

## NNC1CCCNC1

| bond | radicals formed | bond dissociation enthalpy (kcal/mol) |
| --- | --- | --- |
| C-H | NNC1C[CH]CNC1 + [H] | 99.9 |
| C-H | NNC1[CH]CCNC1 + [H] | 99.7 |
| N-H | NNC1CCC[N]C1 + [H] | 95.3 |
| C-H | NNC1CC[CH]NC1 + [H] | 92.8 |
| C-H | NN[C]1CCCNC1 + [H] | 92.6 |
| C-H | NNC1[CH]NCCC1 + [H] | 92.5 |
| N-H | [NH]NC1CCCNC1 + [H] | 79.5 |
| N-H | N[N]C1CCCNC1 + [H] | 79.2 |
| C-N | [NH]N + [CH]1CCCNC1 | 68.4 |
| N-N | [NH2] + [NH]C1CCCNC1 | 64.4 |

## NNC1CCCNCC1

| bond | radicals formed | bond dissociation enthalpy (kcal/mol) |
| --- | --- | --- |
| C-H | NNC1[CH]CCNCC1 + [H] | 97.4 |
| C-H | NNC1[CH]CNCCC1 + [H] | 96.0 |
| C-H | NNC1C[CH]CNCC1 + [H] | 95.6 |
| N-H | NNC1CCC[N]CC1 + [H] | 93.5 |
| C-H | NN[C]1CCCNCC1 + [H] | 90.0 |
| C-H | NNC1C[CH]NCCC1 + [H] | 89.8 |
| C-H | NNC1CC[CH]NCC1 + [H] | 89.4 |
| N-H | [NH]NC1CCCNCC1 + [H] | 81.0 |
| N-H | N[N]C1CCCNCC1 + [H] | 79.6 |
| C-N | [NH]N + [CH]1CCCNCC1 | 64.5 |
| N-N | [NH2] + [NH]C1CCCNCC1 | 63.7 |

## NNC1CCCSCC1

| bond | radicals formed | bond dissociation enthalpy (kcal/mol) |
| --- | --- | --- |
| C-H | NNC1C[CH]CSCC1 + [H] | 97.3 |
| C-H | NNC1[CH]CCSCC1 + [H] | 97.3 |
| C-H | NNC1[CH]CSCCC1 + [H] | 97.3 |
| C-H | NNC1C[CH]SCCC1 + [H] | 92.0 |
| C-H | NNC1CC[CH]SCC1 + [H] | 91.8 |
| C-H | NN[C]1CCCSCC1 + [H] | 89.6 |
| N-H | [NH]NC1CCCSCC1 + [H] | 80.8 |
| N-H | N[N]C1CCCSCC1 + [H] | 79.7 |
| C-N | [NH]N + [CH]1CCCSCC1 | 65.0 |
| N-N | [NH2] + [NH]C1CCCSCC1 | 64.5 |

## NNC1CCOC1

| bond | radicals formed | bond dissociation enthalpy (kcal/mol) |
| --- | --- | --- |
| C-H | NNC1[CH]COC1 + [H] | 98.6 |
| C-H | NNC1C[CH]OC1 + [H] | 94.0 |
| C-H | NNC1[CH]OCC1 + [H] | 93.0 |
| C-H | NN[C]1CCOC1 + [H] | 92.7 |
| N-H | [NH]NC1CCOC1 + [H] | 81.0 |
| N-H | N[N]C1CCOC1 + [H] | 79.5 |
| C-N | [NH]N + [CH]1CCOC1 | 66.1 |
| N-N | [NH2] + [NH]C1CCOC1 | 64.5 |

## NNC1CCOCC1

| bond | radicals formed | bond dissociation enthalpy (kcal/mol) |
| --- | --- | --- |
| C-H | NNC1[CH]COCC1 + [H] | 101.1 |
| C-H | NNC1C[CH]OCC1 + [H] | 95.5 |
| C-H | NN[C]1CCOCC1 + [H] | 92.3 |
| N-H | [NH]NC1CCOCC1 + [H] | 80.7 |
| N-H | N[N]C1CCOCC1 + [H] | 79.4 |
| C-N | [NH]N + [CH]1CCOCC1 | 67.3 |
| N-N | [NH2] + [NH]C1CCOCC1 | 64.8 |

## NNC1CCSC1NO

| bond | radicals formed | bond dissociation enthalpy (kcal/mol) |
| --- | --- | --- |
| C-H | NNC1[CH]CSC1NO + [H] | 100.3 |
| C-H | NNC1C[CH]SC1NO + [H] | 92.4 |
| C-H | NN[C]1CCSC1NO + [H] | 92.0 |
| C-H | NNC1CCS[C]1NO + [H] | 89.5 |
| N-H | NNC1CCSC1[N]O + [H] | 83.2 |
| N-H | [NH]NC1CCSC1NO + [H] | 80.2 |
| N-H | N[N]C1CCSC1NO + [H] | 78.2 |
| O-H | NNC1CCSC1N[O] + [H] | 75.4 |
| C-N | [NH]N + ONC1[CH]CCS1 | 66.9 |
| N-N | [NH2] + [NH]C1CCSC1NO | 64.6 |
| C-N | NNC1[CH]SCC1 + [NH]O | 62.5 |
| N-O | [NH]C1SCCC1NN + [OH] | 60.4 |

## NNC1CCSCC1

| bond | radicals formed | bond dissociation enthalpy (kcal/mol) |
| --- | --- | --- |
| C-H | NNC1[CH]CSCC1 + [H] | 98.8 |
| C-H | NNC1C[CH]SCC1 + [H] | 93.3 |
| C-H | NN[C]1CCSCC1 + [H] | 91.4 |
| N-H | [NH]NC1CCSCC1 + [H] | 80.7 |
| N-H | N[N]C1CCSCC1 + [H] | 79.4 |
| C-N | [NH]N + [CH]1CCSCC1 | 67.2 |
| N-N | [NH2] + [NH]C1CCSCC1 | 64.6 |